Computed electron affinities of radicals (isolated molecules, 298.15 K, machine-learned potential, ±0.5 kcal/mol)

radical	anion	electron affinity (kcal/mol)
CCOCC(c1nnon1)c1conc1C(F)(F)[N]N	CCOCC(c1nnon1)c1conc1C(F)(F)[N-]N	45.4
CCOCC(c1nnon1)c1conc1C(F)(F)N[NH]	CCOCC(c1nnon1)c1conc1C(F)(F)N[NH-]	40.3
CCc1ccc2c([S])c[nH]c2c1	CCc1ccc2c([S-])c[nH]c2c1	44.2
CCc1ccc2c(c1)[N]C=C2S	CCc1ccc2c(S)c[n-]c2c1	57.3
[NH]C(=S)CBr	[NH-]C(=S)CBr	74.1
[C]#CCC#CCCN	[C-]#CCC#CCCN	72.5
C#CCC#CCC[NH]	C#CCC#CCC[NH-]	21.9